# Computed enthalpies of homolysis (isolated molecules, 298.15 K, from a machine-learned potential, ±0.6 kcal/mol)

## CC(C)(C)c1ccc2cc(O)oc2c1

bond: radicals formed; enthalpy of homolysis (kcal/mol)
O-H: CC(C)(C)c1ccc2cc([O])oc2c1 + hydrogen atom ([H]); 67.3
C-C: methyl radical ([CH3]) + C[C](C)c1ccc2cc(O)oc2c1; 75.3
C-C: tert-butyl radical (C[C](C)C) + Oc1cc2cc[c]cc2o1; 98.7
C-H: [CH2]C(C)(C)c1ccc2cc(O)oc2c1 + hydrogen atom ([H]); 102.2
C-H: CC(C)(C)c1[c]cc2cc(O)oc2c1 + hydrogen atom ([H]); 111.8
C-H: CC(C)(C)c1c[c]c2cc(O)oc2c1 + hydrogen atom ([H]); 113.2
C-H: CC(C)(C)c1[c]c2oc(O)cc2cc1 + hydrogen atom ([H]); 113.7
C-O: CC(C)(C)c1ccc2c[c]oc2c1 + hydroxyl radical ([OH]); 119.2
C-H: CC(C)(C)c1ccc2[c]c(O)oc2c1 + hydrogen atom ([H]); 121.7

## O=[N+]([O-])c1ccc(C2=NNCC2)cc1

C-N: O=[N+][O-] + [c]1ccc(C2=NNCC2)cc1; 74.2
C-H: O=[N+]([O-])c1ccc(C2=NNC[CH]2)cc1 + hydrogen atom ([H]); 82.6
N-H: O=[N+]([O-])c1ccc(C2=N[N]CC2)cc1 + hydrogen atom ([H]); 83.5
C-H: O=[N+]([O-])c1ccc(C2=NN[CH]C2)cc1 + hydrogen atom ([H]); 87.8
C-H: O=[N+]([O-])c1c[c]c(C2=NNCC2)cc1 + hydrogen atom ([H]); 114.9
C-H: O=[N+]([O-])c1[c]cc(C2=NNCC2)cc1 + hydrogen atom ([H]); 115.4
C-C: O=[N+]([O-])c1cc[c]cc1 + [C]1=NNCC1; 121.5